# Bond strengths of C1=CC(Cc2ccccc2)CO1, calculated (gas phase, 298.15 K, ±0.5 kcal/mol)

bond	radicals formed	bond dissociation enthalpy (kcal/mol)
C-C	[CH]1C=COC1 + benzyl radical, [CH2]c1ccccc1	60.0
C-C	[CH2]C1C=COC1 + phenyl radical, [c]1ccccc1	103.0
C-H	[C]1=CC(Cc2ccccc2)CO1 + hydrogen atom, [H]	115.8
C-H	[C]1=COCC1Cc1ccccc1 + hydrogen atom, [H]	118.4
C-H	C1=C[C](Cc2ccccc2)CO1 + hydrogen atom, [H]	81.3
C-H	[CH](c1ccccc1)C1C=COC1 + hydrogen atom, [H]	89.1
C-H	[c]1ccccc1CC1C=COC1 + hydrogen atom, [H]	112.3
C-H	[c]1cccc(CC2C=COC2)c1 + hydrogen atom, [H]	112.1
C-H	[c]1ccc(CC2C=COC2)cc1 + hydrogen atom, [H]	112.9
C-H	[CH]1OC=CC1Cc1ccccc1 + hydrogen atom, [H]	93.6